## Electron affinities of radicals (calculated, gas phase, 298.15 K, from a machine-learned potential, ±2 kJ/mol)

radical	anion	electron affinity (kJ/mol)
COC(C)=N[CH]C=O	COC(C)=N[CH-]C=O	160
CC(=O)[CH]c1cc[nH]n1	CC(=O)[CH-]c1cc[nH]n1	165
COCN(C)C(=O)[CH]F	COCN(C)C(=O)[CH-]F	166
c1cnc2c(c1)CC[N]2	c1cnc2c(c1)CC[N-]2	170
[CH2]C(=O)Cc1cc[nH]n1	[CH2-]C(=O)Cc1cc[nH]n1	184
NCc1[nH]cnc1C#C[CH]C(=O)NCO	NCc1[nH]cnc1C#C[CH-]C(=O)NCO	195
[CH2]C(=O)NN1CC(OC(C)=O)CC1=O	[CH2-]C(=O)NN1CC(OC(C)=O)CC1=O	211
[CH2]C(=O)OC1CC(=O)N(NC(C)=O)C1	[CH2-]C(=O)OC1CC(=O)N(NC(C)=O)C1	220
CC(=O)NN1CC(OC(C)=O)[CH]C1=O	CC(=O)NN1CC(OC(C)=O)[CH-]C1=O	255
O=C([CH]c1ccccc1)C(=O)c1ccc(F)cc1	O=C([CH-]c1ccccc1)C(=O)c1ccc(F)cc1	257
CC(=O)[N]N1CC(OC(C)=O)CC1=O	CC(=O)[N-]N1CC(OC(C)=O)CC1=O	266
CC(C)(C)C1=C[N]C(=O)N=C1N	CC(C)(C)c1c[n-]c(=O)nc1N	287
NCc1[nH]cnc1C#CCC(=O)NC[O]	NCc1[nH]cnc1C#CCC(=O)NC[O-]	291
CC(C)(C)c1c[nH]c(=O)nc1[NH]	CC(C)(C)c1c[nH]c(=O)nc1[NH-]	306
CC(=O)CC1=N[N]C=C1	CC(=O)Cc1cc[n-]n1	307
[O]c1cnc(O)nn1	[O-]c1cnc(O)nn1	309
NCC1=C(C#CCC(=O)NCO)N=C[N]1	NCc1[n-]cnc1C#CCC(=O)NCO	310
[O]c1ncc(O)nn1	[O-]c1ncc(O)nn1	312
NCc1[nH]cnc1C#CCC(=O)[N]CO	NCc1[nH]cnc1C#CCC(=O)[N-]CO	325